## Conformers, computed (isolated molecules, atoms numbered as in the SMILES, hydrogens last, from a machine-learned potential, ±0.1 kcal/mol)

### CS(=O)(=O)c1csc(Cc2ccccc2)n1

conformer: shape, relative energy (kcal/mol)
1: C1-S2-C5-C6 -124°; S7-C8-C9-C10 -74°; C8-C9-C10-C11 -60°, 0.00
2: C1-S2-C5-C6 -124°; S7-C8-C9-C10 -80°; C8-C9-C10-C11 118°, 0.01
3: C1-S2-C5-C6 -126°; S7-C8-C9-C10 -60°; C8-C9-C10-C11 114°, 0.07
4: C1-S2-C5-C6 123°; S7-C8-C9-C10 -85°; C8-C9-C10-C11 -76°, 0.24

### CC(=O)N/C(=C(/C)F)c1ccc(C)c2cc(NC(C)=O)nnc12

1: C1-C2-N4-C5 -170°; C2-N4-C5-C6 -163°; N4-C5-C9-C10 -122°; C15-C16-N17-C18 1°; C16-N17-C18-C19 177°, 0.00
2: C1-C2-N4-C5 -172°; C2-N4-C5-C6 -162°; N4-C5-C9-C10 -122°; C15-C16-N17-C18 0°; C16-N17-C18-C19 -178°, 0.02
3: C1-C2-N4-C5 -177°; C2-N4-C5-C6 141°; N4-C5-C9-C10 -52°; C15-C16-N17-C18 0°; C16-N17-C18-C19 -179°, 1.22

### CC(=O)OC[C@H](C)CC#N

1: C1-C2-O4-C5 -177°; C2-O4-C5-C6 78°; O4-C5-C6-C7 174°; C5-C6-C8-C9 -74°, 0.00
2: C1-C2-O4-C5 -179°; C2-O4-C5-C6 179°; O4-C5-C6-C7 -176°; C5-C6-C8-C9 -176°, 0.20
3: C1-C2-O4-C5 -179°; C2-O4-C5-C6 84°; O4-C5-C6-C7 -177°; C5-C6-C8-C9 -174°, 0.22
4: C1-C2-O4-C5 -179°; C2-O4-C5-C6 -175°; O4-C5-C6-C7 63°; C5-C6-C8-C9 -58°, 0.45
5: C1-C2-O4-C5 -180°; C2-O4-C5-C6 -104°; O4-C5-C6-C7 64°; C5-C6-C8-C9 -60°, 0.55

### C=CN1C[C@H](C)C[C@H]2[C@@H](Cl)COC[C@H]21

1: C1-C2-N3-C4 166°; C7 on C8 axial; Cl10 on C9 equatorial; N3 on C14 equatorial, 0.00
2: C1-C2-N3-C4 -7°; C7 on C8 axial; Cl10 on C9 equatorial; N3 on C14 equatorial, 0.08
3: C1-C2-N3-C4 13°; C7 on C8 equatorial; Cl10 on C9 axial; N3 on C14 axial, 2.23
4: C1-C2-N3-C4 -153°, 2.46
5: C1-C2-N3-C4 4°, 2.94

### C=CN1C[C@H](C)C[C@H]2[C@@H]1COC[C@H]2Cl

1: C1-C2-N3-C4 -5°; C7 on C8 axial; N3 on C9 equatorial; Cl14 on C13 equatorial, 0.00
2: C1-C2-N3-C4 156°; C7 on C8 axial; N3 on C9 equatorial; Cl14 on C13 equatorial, 0.31
3: C1-C2-N3-C4 -148°; C7 on C8 axial; N3 on C9 equatorial; Cl14 on C13 equatorial, 4.51
4: C1-C2-N3-C4 153°, 5.44
5: C1-C2-N3-C4 10°; C7 on C8 axial; N3 on C9 equatorial; Cl14 on C13 equatorial, 5.51

### CCOc1c(CO)nnnc1N[C@](S)(C(=O)OC)P(C)C

1: C1-C2-O3-C4 -50°; C2-O3-C4-C5 119°; C4-C5-C6-O7 -172°; C5-C6-O7-H29 -10°; N10-C11-N12-C13 9°; hydrogen bond O7-H···N8 2.01 Å, 0.00
2: C1-C2-O3-C4 -178°; C2-O3-C4-C5 -86°; C4-C5-C6-O7 107°; C5-C6-O7-H29 59°; N10-C11-N12-C13 -9°, 0.59
3: C1-C2-O3-C4 172°; C2-O3-C4-C5 96°; C4-C5-C6-O7 -72°; C5-C6-O7-H29 -173°; N10-C11-N12-C13 6°, 1.18
4: C1-C2-O3-C4 75°; C2-O3-C4-C5 -109°; C4-C5-C6-O7 -174°; C5-C6-O7-H29 -6°; N10-C11-N12-C13 -3°; hydrogen bond O7-H···N8 1.99 Å, 1.60
5: C1-C2-O3-C4 -170°; C2-O3-C4-C5 -100°; C4-C5-C6-O7 -52°; C5-C6-O7-H29 55°; N10-C11-N12-C13 -11°; hydrogen bond N12-H···O16 2.01 Å, 2.30